# Isomers, calculated (gas phase, 298.15 K)

## C7H9NO (±0.19 kcal/mol)

isomer: enthalpy above the lowest of these (kcal/mol)
- C#C/C=C\C=N/COC: 4.2
- C#C/C=C/C=N\COC: 3.7
- C#C/C=C\C=N\COC: 0.1
- C#C/C=C/C=N/COC: 0.0

## C4H5NO4 (±0.4 kcal/mol)

- COC(=C=O)C[N+](=O)[O-]: 129.7
- O=CC/C(O)=C/[N+](=O)[O-]: 98.7
- COC(=O)/C=C/[N+](=O)[O-]: 98.0
- CC(=O)O/C=C\ON=O: 95.0
- C/C(=C\C(=O)O)[N+](=O)[O-]: 84.0
- C=NOC(=O)CC(=O)O: 49.8
- O=C(O)/C=N/C(=O)CO: 30.6
- CC(=O)N(C=O)C(=O)O: 0.0

## C17H24ClN3O (±0.9 kcal/mol)

- C=CCC(C)(C)c1coc(C[C@@H](C(C)C)n2ncc(Cl)n2)c1: 34.8
- CC[C@H]1C[C@](Cl)(NNC(=O)N[C@@H]2CCc3ccccc3C2)C1: 0.0